Bond strengths (calculated, isolated molecules, 298.15 K, from a machine-learned potential, ±2 kJ/mol):

COC(CF)(CS(C)(=O)=O)OC:

bond: radicals formed | bond dissociation enthalpy (kJ/mol)
C-S: [CH2]C(CF)(OC)OC + C[S](=O)=O | 296
C-S: COC(CF)(C[S](=O)=O)OC + methyl radical, [CH3] | 298
C-O: methoxy radical, C[O] + CO[C](CF)CS(C)(=O)=O | 348
C-C: CO[C](CS(C)(=O)=O)OC + [CH2]F | 352
C-O: methyl radical, [CH3] + COC([O])(CF)CS(C)(=O)=O | 353
C-C: CO[C](CF)OC + [CH2]S(C)(=O)=O | 367
C-H: [CH2]OC(CF)(CS(C)(=O)=O)OC + hydrogen atom, [H] | 404
C-H: COC([CH]F)(CS(C)(=O)=O)OC + hydrogen atom, [H] | 420
C-H: COC([CH]S(C)(=O)=O)(CF)OC + hydrogen atom, [H] | 425
C-H: [CH2]S(=O)(=O)CC(CF)(OC)OC + hydrogen atom, [H] | 436
C-F: [CH2]C(CS(C)(=O)=O)(OC)OC + fluorine atom, [F] | 466

FC(F)(F)c1nc(-c2ccccc2)c[nH]1:

N-H: FC(F)(F)C1=NC(c2ccccc2)=C[N]1 + hydrogen atom, [H] | 383
C-H: FC(F)(F)c1nc(-c2[c]cccc2)c[nH]1 + hydrogen atom, [H] | 469
C-C: F[C](F)F + [c]1nc(-c2ccccc2)c[nH]1 | 469
C-H: FC(F)(F)c1nc(-c2c[c]ccc2)c[nH]1 + hydrogen atom, [H] | 471
C-H: FC(F)(F)c1nc(-c2cc[c]cc2)c[nH]1 + hydrogen atom, [H] | 473
C-F: fluorine atom, [F] + F[C](F)c1nc(-c2ccccc2)c[nH]1 | 500
C-H: FC(F)(F)c1nc(-c2ccccc2)[c][nH]1 + hydrogen atom, [H] | 504
C-C: FC(F)(F)c1n[c]c[nH]1 + phenyl radical, [c]1ccccc1 | 524

C#CC1CCN(C(N)=O)C(=O)C1:

C-H: C#C[C]1CCN(C(N)=O)C(=O)C1 + hydrogen atom, [H] | 359
C-H: C#CC1[CH]C(=O)N(C(N)=O)CC1 + hydrogen atom, [H] | 392
C-H: C#CC1C[CH]N(C(N)=O)C(=O)C1 + hydrogen atom, [H] | 393
C-N: C#CC1CC[N]C(=O)C1 + N[C]=O | 419
C-H: C#CC1[CH]CN(C(N)=O)C(=O)C1 + hydrogen atom, [H] | 420
C-N: C#CC1CCN([C]=O)C(=O)C1 + amino radical, [NH2] | 433
N-H: C#CC1CCN(C([NH])=O)C(=O)C1 + hydrogen atom, [H] | 476
C-C: [C]#C + NC(=O)N1CC[CH]CC1=O | 509
C-H: [C]#CC1CCN(C(N)=O)C(=O)C1 + hydrogen atom, [H] | 559

CSc1cc2ccc(N)cc2o1:

C-S: methyl radical, [CH3] + Nc1ccc2cc([S])oc2c1 | 243
N-H: CSc1cc2ccc([NH])cc2o1 + hydrogen atom, [H] | 370
C-S: C[S] + Nc1ccc2c[c]oc2c1 | 394
C-H: [CH2]Sc1cc2ccc(N)cc2o1 + hydrogen atom, [H] | 400
C-N: CSc1cc2cc[c]cc2o1 + amino radical, [NH2] | 435
C-H: CSc1cc2[c]cc(N)cc2o1 + hydrogen atom, [H] | 474
C-H: CSc1cc2c[c]c(N)cc2o1 + hydrogen atom, [H] | 476
C-H: CSc1cc2ccc(N)[c]c2o1 + hydrogen atom, [H] | 484
C-H: CSc1[c]c2ccc(N)cc2o1 + hydrogen atom, [H] | 503

CC(=O)C1CC(S)CO1:

C-S: CC(=O)C1C[CH]CO1 + sulfanyl radical, [SH] | 303
C-C: acetyl radical, C[C]=O + SC1C[CH]OC1 | 324
C-H: CC(=O)[C]1CC(S)CO1 + hydrogen atom, [H] | 336
C-C: methyl radical, [CH3] + O=[C]C1CC(S)CO1 | 357
S-H: CC(=O)C1CC([S])CO1 + hydrogen atom, [H] | 363
C-H: CC(=O)C1CC(S)[CH]O1 + hydrogen atom, [H] | 387
C-H: CC(=O)C1C[C](S)CO1 + hydrogen atom, [H] | 388
C-H: [CH2]C(=O)C1CC(S)CO1 + hydrogen atom, [H] | 400
C-H: CC(=O)C1[CH]C(S)CO1 + hydrogen atom, [H] | 405

SN1CCOCC1:

N-S: sulfanyl radical, [SH] + C1COCC[N]1 | 262
S-H: [S]N1CCOCC1 + hydrogen atom, [H] | 297
C-H: SN1[CH]COCC1 + hydrogen atom, [H] | 397
C-H: SN1C[CH]OCC1 + hydrogen atom, [H] | 407

CC(=O)c1cnc([N+](=O)[O-])cn1:

C-N: CC(=O)c1cn[c]cn1 + O=[N+][O-] | 266
C-C: methyl radical, [CH3] + O=[C]c1cnc([N+](=O)[O-])cn1 | 376
C-C: acetyl radical, C[C]=O + O=[N+]([O-])c1cn[c]cn1 | 392
C-H: [CH2]C(=O)c1cnc([N+](=O)[O-])cn1 + hydrogen atom, [H] | 399
C-H: CC(=O)c1cnc([N+](=O)[O-])[c]n1 + hydrogen atom, [H] | 460
C-H: CC(=O)c1[c]nc([N+](=O)[O-])cn1 + hydrogen atom, [H] | 463